Enthalpies of isomers, computed (isolated molecules, 298.15 K):

C11H7N3O4 (±0.3 kcal/mol)

isomer: ΔH relative to the lowest isomer listed (kcal/mol)
N#C[C@@H]1C(=O)NC(=O)[C@H]1c1ccc([N+](=O)[O-])cc1: 0.0
N#C[C@@H]1C(=O)NC(=O)[C@@H]1c1ccc([N+](=O)[O-])cc1: 1.2

C7H10O3S2 (±0.5 kcal/mol)

C=C[C@@H](S/C=C/[S@](C)=O)C(=O)O: 0.0
CC#CCSC(=O)CS(C)(=O)=O: 6.3

C13H12ClF (±0.7 kcal/mol)

FC/C=C/C=C/C=C/c1ccc(Cl)cc1: 36.7
Fc1ccc(/C=C/C=C/C=C/CCl)cc1: 34.8
Fc1ccc([C@H]2C=C[C@@H](CCl)C=C2)cc1: 24.8
FC[C@H]1C=C[C@@H](c2ccc(Cl)cc2)C=C1: 26.3
CCc1cccc2c(C)cc(Cl)c(F)c12: 0.0

C11H20 (±0.2 kcal/mol)

CC[C@@H]1CC[C@H]2CCCC[C@H]21: 0.9
CC[C@@H]1CC[C@@H]2CCCC[C@@H]21: 5.4
CC[C@@H]1CC[C@H]2CCCC[C@@H]21: 1.7
CC[C@@H]1CC[C@@H]2CCCC[C@H]21: 0.0